Computed bonds broken and formed (gas phase, 298.15 K, bond dissociation enthalpies in kcal/mol, from a machine-learned potential, ±0.5 kcal/mol)

CC(=O)OCOCOCBr + [H][H] -> OCOCOCBr + CC=O; broken O-C in CC(=O)OCOCOCBr 96.6, H-H in [H][H] 104.1; formed O-H in OCOCOCBr 103.7, C-H in CC=O 89.1; ΔH 200.7 - 192.8 = 7.9 kcal/mol

CC(=O)OCOCOCC(=O)O + ClCl -> CC(=O)OCl + O=C(O)COCOCCl; broken O-C in CC(=O)OCOCOCC(=O)O 89.8, Cl-Cl in ClCl 57.8; formed O-Cl in CC(=O)OCl 47.0, C-Cl in O=C(O)COCOCCl 82.2; ΔH 147.6 - 129.2 = 18.4 kcal/mol

CC(=O)OCOCOCS(C)=O + O -> CC(=O)OCOO + COCS(C)=O; broken O-C in CC(=O)OCOCOCS(C)=O 89.3, O-H in O 118.6; formed O-O in CC(=O)OCOO 43.9, C-H in COCS(C)=O 97.4; ΔH 207.9 - 141.3 = 66.6 kcal/mol

CC(C)COCOCC(N)=O + S -> NC(=O)COCS + CC(C)CO; broken C-O in CC(C)COCOCC(N)=O 89.3, S-H in S 90.9; formed C-S in NC(=O)COCS 72.6, O-H in CC(C)CO 104.5; ΔH 180.2 - 177.1 = 3.1 kcal/mol

CCCOCOCF + Br -> FCBr + CCCOCO; broken C-O in CCCOCOCF 93.1, Br-H in Br 87.2; formed C-Br in FCBr 69.8, O-H in CCCOCO 105.0; ΔH 180.3 - 174.8 = 5.5 kcal/mol

CCOCOCCC(=O)O + [H][H] -> CC(=O)O + CCOCOC; broken C-C in CCOCOCCC(=O)O 83.9, H-H in [H][H] 104.1; formed C-H in CC(=O)O 98.6, C-H in CCOCOC 96.9; ΔH 188.0 - 195.5 = -7.5 kcal/mol